# Computed conformers (isolated molecules, atoms numbered as in the SMILES, hydrogens last, machine-learned potential, ±0.4 kJ/mol)

## CC(C)[C@@H](O)CC(=O)CC1CC1

conformer: shape | ΔE (kJ/mol)
1: C1-C2-C4-O5 -179°; C2-C4-O5-H21 -175°; C2-C4-C6-C7 -178°; C4-C6-C7-O8 5°; C6-C7-C9-C10 178°; hydrogen bond O5-H···O8 2.03 Å | 0.0
2: C1-C2-C4-O5 63°; C2-C4-O5-H21 -173°; C2-C4-C6-C7 175°; C4-C6-C7-O8 11°; C6-C7-C9-C10 74°; hydrogen bond O5-H···O8 2.08 Å | 0.5
3: C1-C2-C4-O5 170°; C2-C4-O5-H21 -173°; C2-C4-C6-C7 176°; C4-C6-C7-O8 10°; C6-C7-C9-C10 74°; hydrogen bond O5-H···O8 2.07 Å | 1.1
4: C1-C2-C4-O5 55°; C2-C4-O5-H21 -176°; C2-C4-C6-C7 179°; C4-C6-C7-O8 11°; C6-C7-C9-C10 97°; hydrogen bond O5-H···O8 2.03 Å | 4.1
5: C1-C2-C4-O5 -65°; C2-C4-O5-H21 -175°; C2-C4-C6-C7 175°; C4-C6-C7-O8 15°; C6-C7-C9-C10 96°; hydrogen bond O5-H···O8 2.06 Å | 4.6

## CC(C)[C@@H](O)CC(=O)CC1CCC1

1: C1-C2-C4-O5 64°; C2-C4-O5-H22 -175°; C2-C4-C6-C7 175°; C4-C6-C7-O8 15°; C6-C7-C9-C10 -167°; hydrogen bond O5-H···O8 2.05 Å | 0.0
2: C1-C2-C4-O5 58°; C2-C4-O5-H22 -176°; C2-C4-C6-C7 -179°; C4-C6-C7-O8 7°; C6-C7-C9-C10 -178°; hydrogen bond O5-H···O8 2.02 Å | 0.5
3: C1-C2-C4-O5 64°; C2-C4-O5-H22 -173°; C2-C4-C6-C7 175°; C4-C6-C7-O8 12°; C6-C7-C9-C10 177°; hydrogen bond O5-H···O8 2.08 Å | 0.6
4: C1-C2-C4-O5 180°; C2-C4-O5-H22 -176°; C2-C4-C6-C7 -180°; C4-C6-C7-O8 9°; C6-C7-C9-C10 82°; hydrogen bond O5-H···O8 2.02 Å | 1.9
5: C1-C2-C4-O5 -64°; C2-C4-O5-H22 -173°; C2-C4-C6-C7 176°; C4-C6-C7-O8 11°; C6-C7-C9-C10 177°; hydrogen bond O5-H···O8 2.07 Å | 4.6